Molecules in contact (calculated, gas phase, best geometry found, against the relaxed molecules far apart, ±0.4 kJ/mol)

pair                 binding energy (kJ/mol)  closest contact
c1ccoc1 with C=CC=O  14                       H···O 3.19 Å
NC(=O)C=O with S     22                       O···H 2.23 Å